**Calculated electron affinities of radicals (gas phase, 298.15 K, ±0.02 eV)**

radical	anion	electron affinity (eV)
[CH2]C(=O)c1ncc(OC(C)=O)cn1	[CH2-]C(=O)c1ncc(OC(C)=O)cn1	2.053
C#Cc1ccccc1S([CH2])(=O)=O	C#Cc1ccccc1S([CH2-])(=O)=O	2.433
[CH2]C(=O)Oc1cnc(C(C)=O)nc1	[CH2-]C(=O)Oc1cnc(C(C)=O)nc1	2.802
COC(=O)C(=O)N[N]c1cc(N=CC2CC2(Cl)C(C)=O)ncn1	COC(=O)C(=O)N[N-]c1cc(N=CC2CC2(Cl)C(C)=O)ncn1	2.873
[CH2]C(=O)C1(Cl)CC1C=Nc1cc(NNC(=O)C(=O)OC)ncn1	[CH2-]C(=O)C1(Cl)CC1C=Nc1cc(NNC(=O)C(=O)OC)ncn1	2.887
COC(=O)C(=O)[N]Nc1cc(N=CC2CC2(Cl)C(C)=O)ncn1	COC(=O)C(=O)[N-]Nc1cc(N=CC2CC2(Cl)C(C)=O)ncn1	3.280
[C]#Cc1cc(C(=O)O)c(Cc2ccccc2)o1	[C-]#Cc1cc(C(=O)O)c(Cc2ccccc2)o1	3.330
N#C[CH]C(=O)C=CC[N+](=O)[O-]	N#C[CH-]C(=O)C=CC[N+](=O)[O-]	3.437
C=CC=C(C(=O)[CH]C#N)[N+](=O)[O-]	C=CC=C(C(=O)[CH-]C#N)[N+](=O)[O-]	3.500
[C]#Cc1ccccc1S(C)(=O)=O	[C-]#Cc1ccccc1S(C)(=O)=O	3.767
C#Cc1cc(C([O])=O)c(Cc2ccccc2)o1	C#Cc1cc(C(=O)[O-])c(Cc2ccccc2)o1	3.905